# Reaction thermochemistry, computed (gas phase, 298.15 K, ±0.03 eV)

{"reaction": "ON=CC1NCCN1 + hydrogen, [H][H] -> ONCC1NCCN1", "type": "hydrogenation of the C=N bond", "delta_h_ev": -0.741, "gibbs_energy_of_reaction_ev": -0.333}
{"reaction": "ON=CC1NCCN1 + chlorine, ClCl -> ON=CC1NCC(Cl)N1 + hydrogen chloride, Cl", "type": "chlorination of a saturated carbon", "delta_h_ev": -1.546, "gibbs_energy_of_reaction_ev": -1.523}
{"reaction": "ON=CC1NCCN1 + methane, C -> C=NO + CC1NCCN1", "type": "exchange of groups with methane", "delta_h_ev": 0.215, "gibbs_energy_of_reaction_ev": 0.134}
{"reaction": "ON=CC1NCCN1 + chlorine, ClCl -> ON=CC1(Cl)NCCN1 + hydrogen chloride, Cl", "type": "chlorination of a saturated carbon", "delta_h_ev": -1.575, "gibbs_energy_of_reaction_ev": -1.552}